Computed geometry of COC[C@H]1COC(=O)[C@@H]1S, C6H10O3S (gas phase, Å, at the energy minimum)

20
COC[C@H]1COC(=O)[C@@H]1S C6H10O3S
H -3.0369 1.0984 -0.8445
H 2.2996 1.3249 0.5078
H 0.6405 -3.6127 -0.5515
H -3.1331 1.5873 0.8622
O -1.3166 0.9109 0.2930
O 2.2385 -0.5441 1.3390
C 1.6509 -1.6956 0.9454
H -0.1297 1.8781 -1.0895
S 0.2405 -2.5625 -1.2808
H -0.9316 0.4101 -1.6702
C -0.4351 0.8633 -0.8036
C 1.5492 0.5875 0.7769
O 2.0354 -2.7736 1.2896
H -0.4202 -1.3472 0.6924
H -2.3034 2.6294 -0.3147
H 1.4430 -0.0172 -1.2856
C 0.4651 -1.3702 0.0536
C 0.7766 0.0420 -0.4223
C -2.5089 1.5949 -0.0258
H 0.8763 0.9963 1.5286

Rotational constants (GHz): 1.639, 0.804, 0.614